Computed bonds broken and formed (isolated molecules, 298.15 K, bond dissociation enthalpies in kcal/mol, ±0.6 kcal/mol)

CC(C)(C)c1cccc2ccc(O)cc12 + [H][H] → C + CC(C)c1cccc2ccc(O)cc12
Broken: C-C in CC(C)(C)c1cccc2ccc(O)cc12 74.2, H-H in [H][H] 104.1
Formed: C-H in C 104.7, C-H in CC(C)c1cccc2ccc(O)cc12 89.2
ΔH = 178.3 - 193.9 = -15.6 kcal/mol